## Bond lengths and angles, computed (gas phase, atoms numbered as in the SMILES, hydrogens last)

### O=C(Nc1cncnn1)N[C@]12CC[C@H]1CCCN2

bond,length (Å)
O1=C2,1.217
C2-N3,1.375
N3-C4,1.383
C4:C5,1.410
C5:N6,1.319
N6:C7,1.340
C7:N8,1.323
N8:N9,1.330
C2-N10,1.382
N10-C11,1.453
C11-C12,1.551
C12-C13,1.548
C13-C14,1.548
C14-C15,1.531
C15-C16,1.524
C16-C17,1.523
C17-N18,1.464
N9:C4,1.329
C14-C11,1.552
N18-C11,1.452
N3-H19,1.019
C5-H20,1.078
C7-H21,1.080
N10-H22,1.007
C12-H23,1.087
C12-H24,1.088
C13-H25,1.087
C13-H26,1.088
C14-H27,1.092
C15-H28,1.094
C15-H29,1.090
C16-H30,1.091
C16-H31,1.094
C17-H32,1.092
C17-H33,1.088
N18-H34,1.015

angle,value (degrees)
O1-C2-N3,124.6
O1-C2-N10,121.9
N3-C2-N10,113.4
C2-N3-C4,126.4
N3-C4-C5,125.3
N3-C4-N9,113.4
C5-C4-N9,121.3
C4-C5-N6,119.4
C5-N6-C7,115.8
N6-C7-N8,126.5
C7-N8-N9,118.0
N8-N9-C4,118.9
C2-N10-C11,124.1
N10-C11-C12,112.2

### O=C(Nc1cncnn1)N[C@]12CC[C@@H]1CCCN2

bond,length (Å)
O1=C2,1.220
C2-N3,1.414
N3-C4,1.370
C4:C5,1.417
C5:N6,1.306
N6:C7,1.352
C7:N8,1.315
N8:N9,1.341
C2-N10,1.339
N10-C11,1.475
C11-C12,1.543
C12-C13,1.564
C13-C14,1.546
C14-C15,1.511
C15-C16,1.543
C16-C17,1.537
C17-N18,1.475
N9:C4,1.325
C14-C11,1.522
N18-C11,1.435
N3-H19,1.006
C5-H20,1.084
C7-H21,1.079
N10-H22,1.012
C12-H23,1.088
C12-H24,1.086
C13-H25,1.086
C13-H26,1.088
C14-H27,1.093
C15-H28,1.093
C15-H29,1.090
C16-H30,1.091
C16-H31,1.092
C17-H32,1.098
C17-H33,1.089
N18-H34,1.014

angle,value (degrees)
O1-C2-N3,117.8
O1-C2-N10,125.7
N3-C2-N10,116.5
C2-N3-C4,131.3
N3-C4-C5,119.2
N3-C4-N9,120.5
C5-C4-N9,120.3
C4-C5-N6,120.9
C5-N6-C7,115.1
N6-C7-N8,126.4
C7-N8-N9,118.5
N8-N9-C4,118.8
C2-N10-C11,119.7
N10-C11-C12,107.5

### O=C(Nc1cncnn1)c1cn[nH]n1

bond,length (Å)
O1=C2,1.215
C2-N3,1.367
N3-C4,1.388
C4:C5,1.407
C5:N6,1.319
N6:C7,1.339
C7:N8,1.325
N8:N9,1.329
C2-C10,1.477
C10:C11,1.400
C11:N12,1.330
N12:N13,1.325
N13:N14,1.315
N9:C4,1.327
N14:C10,1.335
N3-H15,1.011
C5-H16,1.078
C7-H17,1.080
C11-H18,1.074
N13-H19,1.005

angle,value (degrees)
O1-C2-N3,125.0
O1-C2-C10,121.5
N3-C2-C10,113.5
C2-N3-C4,127.3
N3-C4-C5,125.0
N3-C4-N9,113.3
C5-C4-N9,121.7
C4-C5-N6,119.2
C5-N6-C7,115.8
N6-C7-N8,126.6
C7-N8-N9,117.9
N8-N9-C4,118.8
C2-C10-C11,128.3
C2-C10-N14,123.0

### O=C(Nc1cnco1)[C@H]1CC[C@H]2[C@H]3CCC[C@H]3CO[C@H]21

bond,length (Å)
O1=C2,1.217
C2-N3,1.366
N3-C4,1.377
C4:C5,1.354
C5:N6,1.397
N6:C7,1.283
C7:O8,1.363
C2-C9,1.514
C9-C10,1.538
C10-C11,1.542
C11-C12,1.553
C12-C13,1.537
C13-C14,1.537
C14-C15,1.550
C15-C16,1.540
C16-C17,1.529
C17-C18,1.514
C18-O19,1.422
O19-C20,1.427
O8:C4,1.362
C20-C9,1.524
C20-C12,1.531
C17-C13,1.537
N3-H21,1.012
C5-H22,1.071
C7-H23,1.074
C9-H24,1.091
C10-H25,1.087
C10-H26,1.090
C11-H27,1.089
C11-H28,1.086
C12-H29,1.093
C13-H30,1.093
C14-H31,1.090
C14-H32,1.090
C15-H33,1.089
C15-H34,1.089
C16-H35,1.090
C16-H36,1.089
C17-H37,1.095
C18-H38,1.089
C18-H39,1.096
C20-H40,1.096

angle,value (degrees)
O1-C2-N3,122.4
O1-C2-C9,121.6
N3-C2-C9,115.9
C2-N3-C4,122.7
N3-C4-C5,136.4
N3-C4-O8,114.6
C5-C4-O8,109.0
C4-C5-N6,107.9
C5-N6-C7,104.8
N6-C7-O8,114.6
C7-O8-C4,103.6
C2-C9-C10,113.1
C2-C9-C20,120.3
C10-C9-C20,102.5

### O=C(Nc1cnco1)[C@H]1CC[C@H]2[C@H]3CCC[C@@H]3CO[C@@H]21

bond,length (Å)
O1=C2,1.215
C2-N3,1.371
N3-C4,1.378
C4:C5,1.354
C5:N6,1.397
N6:C7,1.283
C7:O8,1.364
C2-C9,1.514
C9-C10,1.548
C10-C11,1.553
C11-C12,1.526
C12-C13,1.533
C13-C14,1.525
C14-C15,1.551
C15-C16,1.554
C16-C17,1.523
C17-C18,1.514
C18-O19,1.450
O19-C20,1.415
O8:C4,1.361
C20-C9,1.521
C20-C12,1.519
C17-C13,1.530
N3-H21,1.012
C5-H22,1.071
C7-H23,1.074
C9-H24,1.093
C10-H25,1.087
C10-H26,1.088
C11-H27,1.088
C11-H28,1.091
C12-H29,1.095
C13-H30,1.096
C14-H31,1.089
C14-H32,1.091
C15-H33,1.088
C15-H34,1.088
C16-H35,1.092
C16-H36,1.089
C17-H37,1.095
C18-H38,1.093
C18-H39,1.091
C20-H40,1.099

angle,value (degrees)
O1-C2-N3,122.5
O1-C2-C9,124.6
N3-C2-C9,112.9
C2-N3-C4,122.9
N3-C4-C5,136.3
N3-C4-O8,114.6
C5-C4-O8,109.1
C4-C5-N6,107.9
C5-N6-C7,104.8
N6-C7-O8,114.6
C7-O8-C4,103.6
C2-C9-C10,114.3
C2-C9-C20,113.8
C10-C9-C20,102.7

### O=C(Nc1cnco1)[C@H]1CC[C@H]2[C@@H]3CCC[C@H]3CO[C@@H]21

bond,length (Å)
O1=C2,1.214
C2-N3,1.371
N3-C4,1.378
C4:C5,1.354
C5:N6,1.397
N6:C7,1.283
C7:O8,1.364
C2-C9,1.514
C9-C10,1.545
C10-C11,1.551
C11-C12,1.524
C12-C13,1.509
C13-C14,1.523
C14-C15,1.549
C15-C16,1.553
C16-C17,1.525
C17-C18,1.514
C18-O19,1.435
O19-C20,1.415
O8:C4,1.361
C20-C9,1.522
C20-C12,1.522
C17-C13,1.531
N3-H21,1.012
C5-H22,1.071
C7-H23,1.074
C9-H24,1.094
C10-H25,1.088
C10-H26,1.087
C11-H27,1.088
C11-H28,1.092
C12-H29,1.097
C13-H30,1.100
C14-H31,1.089
C14-H32,1.092
C15-H33,1.088
C15-H34,1.089
C16-H35,1.089
C16-H36,1.092
C17-H37,1.096
C18-H38,1.088
C18-H39,1.098
C20-H40,1.103

angle,value (degrees)
O1-C2-N3,122.5
O1-C2-C9,124.6
N3-C2-C9,113.0
C2-N3-C4,122.9
N3-C4-C5,136.3
N3-C4-O8,114.6
C5-C4-O8,109.1
C4-C5-N6,107.9
C5-N6-C7,104.8
N6-C7-O8,114.6
C7-O8-C4,103.6
C2-C9-C10,114.4
C2-C9-C20,113.8
C10-C9-C20,103.5